Computed enthalpies of isomers (isolated molecules, 298.15 K):

C5H8N2O4 (±0.2 kcal/mol)

isomer                                       relative enthalpy (kcal/mol)
O=[N+]([O-])[C@@H]1CC[C@@H]([N+](=O)[O-])C1  0.0
O=[N+]([O-])[C@@H]1CC[C@H]([N+](=O)[O-])C1   2.0

C8H10ClOPS (±0.2 kcal/mol)

isomer                         relative enthalpy (kcal/mol)
C[S@@](=O)C[P@@H]c1ccc(Cl)cc1  0.0
C[S@@](=O)C[P@H]c1ccc(Cl)cc1   0.7

C5H8F2N2O (±0.2 kcal/mol)

isomer              relative enthalpy (kcal/mol)
NCCC(=O)/N=C/C(F)F  0.0
NCCC(=O)/N=C\C(F)F  1.9

C13H17NO2S2 (±0.3 kcal/mol)

isomer                                                 relative enthalpy (kcal/mol)
CC(=O)[C@@H]1C[C@H]2CSCS[C@]23[C@@H](C#N)CO[C@@H]3C1   0.0
CC(=O)[C@@H]1C[C@@H]2CSCS[C@]23[C@H](C1)OC[C@@H]3C#N   2.8
CC(=O)[C@@H]1C[C@H]2CSCS[C@@]23[C@@H](C#N)CO[C@@H]3C1  15.4
CC(=O)[C@@H]1C[C@H]2CSCS[C@@]23[C@H](C#N)CO[C@@H]3C1   21.1

C17H25N3O2 (±0.3 kcal/mol)

isomer                                                         relative enthalpy (kcal/mol)
C[C@@H](CO)[C@H]1N[C@@H]2CCN(C[C@@H](C(N)=O)c3ccccc3)[C@H]12   0.0
C[C@@H](CO)[C@@H]1N[C@@H]2CCN(C[C@H](C(N)=O)c3ccccc3)[C@H]12   0.5
C[C@@H](CO)[C@@H]1N[C@@H]2CCN(C[C@@H](C(N)=O)c3ccccc3)[C@H]12  2.6

C15H27N3OSi (±0.9 kcal/mol)

isomer                                         relative enthalpy (kcal/mol)
CC(C)([C@@]1(NCc2ccnnc2)CCCO1)[Si](C)(C)C      0.0
CN(CNO)[C@@H]1C[C@@H]([Si](C)(C)C)CNc2ccccc21  12.8